Enthalpies of homolysis of CC(=O)CC(Br)C#N, computed (gas phase, 298.15 K, from a machine-learned potential, ±1.9 kJ/mol)

| bond | radicals formed | enthalpy of homolysis (kJ/mol) |
| --- | --- | --- |
| C-Br | CC(=O)C[CH]C#N + [Br] | 242.4 |
| C-C | [CH2]C(C)=O + N#C[CH]Br | 318.2 |
| C-C | C[C]=O + [CH2]C(Br)C#N | 343.9 |
| C-C | [CH3] + N#CC(Br)C[C]=O | 364.3 |
| C-H | CC(=O)C[C](Br)C#N + [H] | 379.9 |
| C-H | CC(=O)[CH]C(Br)C#N + [H] | 389.3 |
| C-H | [CH2]C(=O)CC(Br)C#N + [H] | 403.4 |
| C-C | CC(=O)C[CH]Br + [C]#N | 476.9 |